## Proton affinities, calculated (isolated molecules, 298.15 K, from a machine-learned potential, ±0.6 kcal/mol)

### CN(C)c1cccc2ccc([N+](=O)[O-])cc12

ion formed: atom; proton affinity (kcal/mol)
- C[NH+](C)c1cccc2ccc([N+](=O)[O-])cc12: N; 219.2

### O=[N+]([O-])Oc1ccccn1

- O=[N+]([O-])Oc1cccc[nH+]1: N; 213.4

### O=C(Nc1cscc1OC(F)(F)F)c1ccccc1

- [OH+]=C(Nc1cscc1OC(F)(F)F)c1ccccc1: O; 212.8

### O=C(Nc1n[nH]c(CC(F)F)n1)OCCCO

- O=C(Nc1n[nH]c(CC(F)F)[nH+]1)OCCCO: N; 222.4
- O=C(Nc1nc(CC(F)F)[nH][nH+]1)OCCCO: N; 222.1
- OCCCOC(=[OH+])Nc1n[nH]c(CC(F)F)n1: O; 220.6

### COc1ccccc1CN

- COc1ccccc1C[NH3+]: N; 228.9